Calculated electron affinities of radicals (gas phase, 298.15 K, ±0.5 kcal/mol)

radical: anion; electron affinity (kcal/mol)
- [NH]Cc1cc(N)nc(-c2ccccc2)c1: [NH-]Cc1cc(N)nc(-c2ccccc2)c1; 29.7
- [NH]c1cc(CN)cc(-c2ccccc2)n1: [NH-]c1cc(CN)cc(-c2ccccc2)n1; 52.4
- CSc1ccnc([NH])c1: CSc1ccnc([NH-])c1; 49.7
- CC(C)c1ccccc1C[O]: CC(C)c1ccccc1C[O-]; 51.3
- [C]#CC1CCC(C(F)(F)F)CC1: [C-]#CC1CCC(C(F)(F)F)CC1; 72.9
- CC(C)C[N]C(=O)OCC(=O)O: CC(C)C[N-]C(=O)OCC(=O)O; 79.2
- CC(C)CNC(=O)O[CH]C(=O)O: CC(C)CNC(=O)O[CH-]C(=O)O; 41.0
- CC(C)CNC(=O)OCC([O])=O: CC(C)CNC(=O)OCC(=O)[O-]; 89.9
- C=C[C](O)C(=O)OCC1CC1: C=C[C-](O)C(=O)OCC1CC1; 33.4
- C=CC([O])C(=O)OCC1CC1: C=CC([O-])C(=O)OCC1CC1; 57.6
- [CH2]C(=O)NCC(=O)Oc1ccccc1: [CH2-]C(=O)NCC(=O)Oc1ccccc1; 44.7
- CC(=O)[N]CC(=O)Oc1ccccc1: CC(=O)[N-]CC(=O)Oc1ccccc1; 72.5
- CC(=O)N[CH]C(=O)Oc1ccccc1: CC(=O)N[CH-]C(=O)Oc1ccccc1; 46.1
- O=C([CH]CO)C=Cc1ccco1: O=C(C=Cc1ccco1)[CH-]CO; 56.3
- [O]CCC(=O)C=Cc1ccco1: O=C(C=Cc1ccco1)CC[O-]; 55.4